## Geometry, computed (gas phase, Å, at the energy minimum)

20
C6H8N2O2S2
H -0.5177 -3.4931 1.5759
C 1.2561 1.5082 0.0818
H -2.1758 -1.5858 0.6078
H 1.1562 -3.6182 0.9721
C -1.3725 -1.0006 0.1627
N 1.8289 2.4319 -0.6876
O 1.0643 -1.3723 -0.7266
H -1.9557 2.4507 -0.2807
H 1.9035 0.7879 0.5620
H 1.4645 4.0404 -1.9146
C -0.8788 2.4212 -0.3948
C 0.3450 -2.9377 1.2189
S -0.8909 0.2798 1.3337
O -0.6659 -3.0999 -1.1744
H -1.7215 -0.5741 -0.7771
H 0.6748 -2.1954 1.9396
S -0.0699 -2.1364 -0.2973
C -0.1237 1.4564 0.2625
N -0.3245 3.3432 -1.1811
C 1.0037 3.2936 -1.2827
SMILES: CS(=O)(=O)CSc1cncnc1